Bond strengths, calculated (gas phase, 298.15 K, machine-learned potential, ±2 kJ/mol)

**C#Cc1cccc(C)c1Cl**

bond: radicals formed, bond dissociation enthalpy (kJ/mol)
- C-H: C#Cc1cccc([CH2])c1Cl + hydrogen atom ([H]), 379
- C-Cl: C#Cc1[c]c(C)ccc1 + chlorine atom ([Cl]), 408
- C-C: C#Cc1ccc[c]c1Cl + methyl radical ([CH3]), 443
- C-H: C#Cc1cc[c]c(C)c1Cl + hydrogen atom ([H]), 472
- C-H: C#Cc1c[c]cc(C)c1Cl + hydrogen atom ([H]), 474
- C-H: C#Cc1[c]ccc(C)c1Cl + hydrogen atom ([H]), 478
- C-H: [C]#Cc1cccc(C)c1Cl + hydrogen atom ([H]), 549
- C-C: [C]#C + Cc1ccc[c]c1Cl, 586

**C#Cc1cccc(C=O)c1C(=O)OC**

- C-O: C#Cc1cccc(C=O)c1C([O])=O + methyl radical ([CH3]), 369
- C-H: C#Cc1cccc([C]=O)c1C(=O)OC + hydrogen atom ([H]), 382
- C-C: C#Cc1ccc[c]c1C(=O)OC + formyl radical ([CH]=O), 405
- C-O: C#Cc1cccc(C=O)c1[C]=O + methoxy radical (C[O]), 413
- C-H: C#Cc1cccc(C=O)c1C(=O)O[CH2] + hydrogen atom ([H]), 417
- C-C: C#Cc1[c]c(C=O)ccc1 + CO[C]=O, 430
- C-H: C#Cc1c[c]cc(C=O)c1C(=O)OC + hydrogen atom ([H]), 474
- C-H: C#Cc1cc[c]c(C=O)c1C(=O)OC + hydrogen atom ([H]), 476
- C-H: C#Cc1[c]ccc(C=O)c1C(=O)OC + hydrogen atom ([H]), 478
- C-H: [C]#Cc1cccc(C=O)c1C(=O)OC + hydrogen atom ([H]), 551
- C-C: [C]#C + COC(=O)c1[c]cccc1C=O, 576

**C#Cc1cccc(C=O)c1N**

- C-H: C#Cc1cccc([C]=O)c1N + hydrogen atom ([H]), 384
- N-H: C#Cc1cccc(C=O)c1[NH] + hydrogen atom ([H]), 408
- C-C: C#Cc1ccc[c]c1N + formyl radical ([CH]=O), 438
- C-H: C#Cc1cc[c]c(C=O)c1N + hydrogen atom ([H]), 474
- C-H: C#Cc1[c]ccc(C=O)c1N + hydrogen atom ([H]), 475
- C-N: C#Cc1[c]c(C=O)ccc1 + amino radical ([NH2]), 475
- C-H: C#Cc1c[c]cc(C=O)c1N + hydrogen atom ([H]), 479
- C-H: [C]#Cc1cccc(C=O)c1N + hydrogen atom ([H]), 524
- C-C: [C]#C + Nc1[c]cccc1C=O, 597

**C#Cc1cccc(CN)c1S**

- C-N: C#Cc1cccc([CH2])c1S + amino radical ([NH2]), 308
- C-H: C#Cc1cccc([CH]N)c1S + hydrogen atom ([H]), 337
- S-H: C#Cc1cccc(CN)c1[S] + hydrogen atom ([H]), 346
- C-S: C#Cc1[c]c(CN)ccc1 + sulfanyl radical ([SH]), 379
- C-C: C#Cc1ccc[c]c1S + [CH2]N, 404
- N-H: C#Cc1cccc(C[NH])c1S + hydrogen atom ([H]), 422
- C-H: C#Cc1cc[c]c(CN)c1S + hydrogen atom ([H]), 471
- C-H: C#Cc1c[c]cc(CN)c1S + hydrogen atom ([H]), 474
- C-H: C#Cc1[c]ccc(CN)c1S + hydrogen atom ([H]), 477
- C-H: [C]#Cc1cccc(CN)c1S + hydrogen atom ([H]), 538
- C-C: [C]#C + NCc1ccc[c]c1S, 586

**C#Cc1cccc(Cc2ccccc2)c1N(C)C**

- C-N: C#Cc1cccc(Cc2ccccc2)c1[N]C + methyl radical ([CH3]), 291
- C-H: C#Cc1cccc([CH]c2ccccc2)c1N(C)C + hydrogen atom ([H]), 352
- C-C: C#Cc1ccc[c]c1N(C)C + benzyl radical ([CH2]c1ccccc1), 372
- C-H: C#Cc1cccc(Cc2ccccc2)c1N([CH2])C + hydrogen atom ([H]), 377
- C-C: C#Cc1cccc([CH2])c1N(C)C + phenyl radical ([c]1ccccc1), 386
- C-N: C#Cc1[c]c(Cc2ccccc2)ccc1 + C[N]C, 390
- C-H: C#Cc1cc[c]c(Cc2ccccc2)c1N(C)C + hydrogen atom ([H]), 470
- C-H: C#Cc1cccc(Cc2c[c]ccc2)c1N(C)C + hydrogen atom ([H]), 470
- C-H: C#Cc1cccc(Cc2[c]cccc2)c1N(C)C + hydrogen atom ([H]), 472
- C-H: C#Cc1cccc(Cc2cc[c]cc2)c1N(C)C + hydrogen atom ([H]), 472
- C-H: C#Cc1c[c]cc(Cc2ccccc2)c1N(C)C + hydrogen atom ([H]), 473
- C-H: C#Cc1[c]ccc(Cc2ccccc2)c1N(C)C + hydrogen atom ([H]), 475
- C-H: [C]#Cc1cccc(Cc2ccccc2)c1N(C)C + hydrogen atom ([H]), 542
- C-C: [C]#C + CN(C)c1[c]cccc1Cc1ccccc1, 577

**C#Cc1cccc(N(C)C)c1N(C)C**

- C-N: C#Cc1cccc([N]C)c1N(C)C + methyl radical ([CH3]), 280
- C-N: C#Cc1cccc(N(C)C)c1[N]C + methyl radical ([CH3]), 290
- C-N: C#Cc1[c]c(N(C)C)ccc1 + C[N]C, 371
- C-N: C#Cc1ccc[c]c1N(C)C + C[N]C, 374
- C-H: C#Cc1cccc(N(C)C)c1N([CH2])C + hydrogen atom ([H]), 374
- C-H: C#Cc1cccc(N([CH2])C)c1N(C)C + hydrogen atom ([H]), 387
- C-H: C#Cc1cc[c]c(N(C)C)c1N(C)C + hydrogen atom ([H]), 466
- C-H: C#Cc1c[c]cc(N(C)C)c1N(C)C + hydrogen atom ([H]), 472
- C-H: C#Cc1[c]ccc(N(C)C)c1N(C)C + hydrogen atom ([H]), 476
- C-H: [C]#Cc1cccc(N(C)C)c1N(C)C + hydrogen atom ([H]), 521
- C-C: [C]#C + CN(C)c1[c]cccc1N(C)C, 564